Geometry (computed, isolated molecules, Å, at the energy minimum)

CCC/C=C\[S@](C)=O, C6H12OS

Rotational constants (GHz): 3.088, 0.959, 0.828

20
CCC/C=C\[S@](C)=O C6H12OS
H 1.7163 -0.8649 -1.1920
O -1.3270 2.4334 -0.6139
C -2.4887 0.6152 -2.1142
C 0.0254 0.3194 -1.3357
H 1.4300 1.2035 1.2897
H -3.4789 1.0175 -1.9151
S -1.4859 0.9595 -0.6637
C 1.4364 -0.9371 1.6596
C 1.2605 0.5062 2.1095
H 0.2482 0.6758 2.4778
H 2.4603 -1.0985 1.3135
H 1.2841 -1.6090 2.5054
H -2.5373 -0.4602 -2.2752
H -0.5614 -1.1196 0.8690
C 0.4587 -1.3279 0.5467
H 1.9554 0.7529 2.9103
H 0.5298 -2.4025 0.3650
H 0.3524 0.8263 -2.2373
C 0.7661 -0.6114 -0.7302
H -2.0442 1.1214 -2.9692

O=C(C[C@H](O)Cl)C[N+](=O)[O-], C4H6ClNO4

Rotational constants (GHz): 1.995, 0.663, 0.593

16
O=C(C[C@H](O)Cl)C[N+](=O)[O-] C4H6ClNO4
H -1.5752 -0.8462 -0.3130
C 0.1551 -0.1794 0.7206
O 0.2652 -2.7159 -0.7873
H 0.7952 1.3213 2.1127
C 0.1519 -1.4962 -1.3924
O -1.7451 1.6962 1.1540
O -0.4355 3.2783 0.4421
Cl 1.7961 -0.7871 -1.7903
H 1.3218 1.6033 0.4257
H -0.3145 -1.6376 -2.3606
C 0.5161 1.2510 1.0655
N -0.6494 2.1561 0.8613
C -0.5894 -0.4537 -0.5666
H 0.4939 -2.5663 0.1412
H -0.7186 0.4531 -1.1533
O 0.5325 -1.0771 1.4404

CC(=O)OCC[C@H](C)c1ccccc1, C12H16O2

Rotational constants (GHz): 0.831, 0.699, 0.480

30
CC(=O)OCC[C@H](C)c1ccccc1 C12H16O2
H 0.8844 -0.4979 -3.0367
H -0.0464 -1.2155 2.2899
C 1.2050 -1.8977 0.7234
C -1.9184 0.9970 1.8368
H 1.4462 -2.5111 -1.7451
H 1.5313 -1.8539 2.8186
H 0.5741 2.2372 -2.2415
H 0.2306 -2.9552 2.2933
C -0.4528 0.4278 -1.6354
H 1.4612 1.4634 0.0382
C -0.8383 1.5416 2.5226
H -0.3655 1.4820 -3.5316
C 0.5070 1.3309 0.5313
C -0.5698 0.7816 -0.1680
H 1.6452 -0.0977 -1.5110
H -1.3732 -0.0915 -1.9197
C 0.7038 -1.9889 2.1315
H -0.2971 -2.3821 -2.0659
O 0.2008 -2.0866 -0.1520
C 0.7304 -0.4908 -1.9541
H -2.6237 0.1913 -0.0217
O 2.3435 -1.6804 0.3928
H -1.1822 2.3812 -2.2443
H 1.2250 2.1217 2.3885
C 0.5443 -1.9374 -1.5382
C -0.3539 1.7096 -2.4657
H -0.9401 1.8331 3.5582
C -1.7804 0.6208 0.5042
H -2.8673 0.8627 2.3373
C 0.3763 1.7047 1.8643

c1coc(CSc2cnncn2)c1, C8H7N3OS

Rotational constants (GHz): 1.490, 0.439, 0.380

20
c1coc(CSc2cnncn2)c1 C8H7N3OS
N -1.9067 -2.7590 2.0284
H -0.3666 -2.0532 3.1707
C -0.9951 -1.8549 2.3130
C 2.7841 0.9586 -1.7343
H -3.1819 -1.3083 -0.5735
N -2.7071 -2.5538 0.9670
H 3.8468 1.0093 -1.8789
C 0.9721 1.2630 -0.5509
C 0.2528 1.6759 0.6712
C 1.7565 0.5412 -2.5111
H -0.8010 1.8268 0.4583
N -1.6225 -0.4738 0.4992
H 0.6777 2.5897 1.0822
H 1.8314 0.1452 -3.5077
C -2.5241 -1.4452 0.2737
O 2.3273 1.4046 -0.5332
C 0.5688 0.7369 -1.7352
C -0.8423 -0.6820 1.5426
S 0.3766 0.4663 2.0258
H -0.4466 0.5126 -2.0071